## Computed bonds broken and formed (isolated molecules, 298.15 K, bond dissociation enthalpies in kcal/mol, ±0.5 kcal/mol)

C#CC1CCN(OC)CC1 + hydrogen peroxide, OO → hydroxyacetylene, C#CO + CON1CCC(O)CC1
Broken: C-C in C#CC1CCN(OC)CC1 124.5, O-O in hydrogen peroxide, OO 50.1
Formed: C-O in hydroxyacetylene, C#CO 122.4, C-O in CON1CCC(O)CC1 95.7
ΔH = 174.6 - 218.1 = -43.5 kcal/mol

C=COC(=O)CCC#N + hydrogen, [H][H] → acetonitrile, CC#N + vinyl acetate, C=COC(C)=O
Broken: C-C in C=COC(=O)CCC#N 78.8, H-H in hydrogen, [H][H] 104.1
Formed: C-H in acetonitrile, CC#N 96.3, C-H in vinyl acetate, C=COC(C)=O 98.3
ΔH = 182.9 - 194.6 = -11.7 kcal/mol

C=Cc1cc(C#N)[nH]n1 + hydrogen chloride, Cl → vinyl chloride, C=CCl + N#Cc1ccn[nH]1
Broken: C-C in C=Cc1cc(C#N)[nH]n1 123.0, Cl-H in hydrogen chloride, Cl 103.0
Formed: C-Cl in vinyl chloride, C=CCl 94.6, C-H in N#Cc1ccn[nH]1 118.4
ΔH = 226.0 - 213.0 = 13.0 kcal/mol

CS(=O)(=O)CSSCc1ccc(Cl)cc1 + chloromethane, CCl → methane, C + CS(=O)(=O)CSSCc1ccc(Cl)cc1Cl
Broken: H-C in CS(=O)(=O)CSSCc1ccc(Cl)cc1 113.2, C-Cl in chloromethane, CCl 83.6
Formed: H-C in methane, C 104.7, C-Cl in CS(=O)(=O)CSSCc1ccc(Cl)cc1Cl 96.1
ΔH = 196.8 - 200.8 = -4.0 kcal/mol

Cc1nc(S(C)(=O)=O)co1 + hydrogen peroxide, OO → methanol, CO + CS(=O)(=O)c1coc(O)n1
Broken: C-C in Cc1nc(S(C)(=O)=O)co1 115.4, O-O in hydrogen peroxide, OO 50.1
Formed: C-O in methanol, CO 91.8, C-O in CS(=O)(=O)c1coc(O)n1 122.9
ΔH = 165.5 - 214.7 = -49.2 kcal/mol